## Bond strengths, calculated (gas phase, 298.15 K, ±2 kJ/mol)

### O=C(CCc1ccccc1)c1cccc(S)c1

bond: radicals formed | bond dissociation enthalpy (kJ/mol)
C-H: O=C(CCc1ccccc1)c1cc[c]c(S)c1 + hydrogen atom, [H] | 474.5
C-H: O=C(CCc1ccccc1)c1[c]ccc(S)c1 + hydrogen atom, [H] | 473.3
C-H: O=C(CCc1cc[c]cc1)c1cccc(S)c1 + hydrogen atom, [H] | 472.9
C-H: O=C(CCc1[c]cccc1)c1cccc(S)c1 + hydrogen atom, [H] | 472.9
C-H: O=C(CCc1ccccc1)c1c[c]cc(S)c1 + hydrogen atom, [H] | 471.2
C-H: O=C(CCc1c[c]ccc1)c1cccc(S)c1 + hydrogen atom, [H] | 470.6
C-H: O=C(CCc1ccccc1)c1[c]c(S)ccc1 + hydrogen atom, [H] | 467.3
C-C: [CH2]CC(=O)c1cccc(S)c1 + phenyl radical, [c]1ccccc1 | 433.3
C-C: O=[C]CCc1ccccc1 + Sc1c[c]ccc1 | 412.4
C-H: O=C([CH]Cc1ccccc1)c1cccc(S)c1 + hydrogen atom, [H] | 387.7
C-H: O=C(C[CH]c1ccccc1)c1cccc(S)c1 + hydrogen atom, [H] | 370.7
C-S: O=C(CCc1ccccc1)c1c[c]ccc1 + sulfanyl radical, [SH] | 369.3
C-C: O=[C]c1cccc(S)c1 + [CH2]Cc1ccccc1 | 359.6
S-H: O=C(CCc1ccccc1)c1cccc([S])c1 + hydrogen atom, [H] | 338.9
C-C: [CH2]C(=O)c1cccc(S)c1 + benzyl radical, [CH2]c1ccccc1 | 305.7

### O=C(CCl)c1cccc(Br)c1

C-H: O=C(CCl)c1cc[c]c(Br)c1 + hydrogen atom, [H] | 477.9
C-H: O=C(CCl)c1[c]c(Br)ccc1 + hydrogen atom, [H] | 474.2
C-H: O=C(CCl)c1c[c]cc(Br)c1 + hydrogen atom, [H] | 473.0
C-H: O=C(CCl)c1[c]ccc(Br)c1 + hydrogen atom, [H] | 472.1
C-C: O=[C]CCl + Brc1c[c]ccc1 | 405.0
C-H: O=C([CH]Cl)c1cccc(Br)c1 + hydrogen atom, [H] | 376.9
C-Br: O=C(CCl)c1c[c]ccc1 + bromine atom, [Br] | 341.6
C-C: O=[C]c1cccc(Br)c1 + [CH2]Cl | 333.0
C-Cl: [CH2]C(=O)c1cccc(Br)c1 + chlorine atom, [Cl] | 315.1

### O=C(CCl)c1cccc(C2CC2)c1

C-C: O=C(CCl)c1c[c]ccc1 + [CH]1CC1 | 473.9
C-H: O=C(CCl)c1c[c]cc(C2CC2)c1 + hydrogen atom, [H] | 472.4
C-H: O=C(CCl)c1cc[c]c(C2CC2)c1 + hydrogen atom, [H] | 470.7
C-H: O=C(CCl)c1[c]ccc(C2CC2)c1 + hydrogen atom, [H] | 470.0
C-H: O=C(CCl)c1[c]c(C2CC2)ccc1 + hydrogen atom, [H] | 465.8
C-H: O=C(CCl)c1cccc(C2[CH]C2)c1 + hydrogen atom, [H] | 453.2
C-H: O=C(CCl)c1cccc([C]2CC2)c1 + hydrogen atom, [H] | 410.3
C-C: O=[C]CCl + [c]1cccc(C2CC2)c1 | 408.8
C-H: O=C([CH]Cl)c1cccc(C2CC2)c1 + hydrogen atom, [H] | 378.4
C-C: O=[C]c1cccc(C2CC2)c1 + [CH2]Cl | 332.1
C-Cl: [CH2]C(=O)c1cccc(C2CC2)c1 + chlorine atom, [Cl] | 316.2

### O=C(CCl)c1cccc(CO)c1

C-H: O=C(CCl)c1c[c]cc(CO)c1 + hydrogen atom, [H] | 472.8
C-H: O=C(CCl)c1cc[c]c(CO)c1 + hydrogen atom, [H] | 472.7
C-H: O=C(CCl)c1[c]c(CO)ccc1 + hydrogen atom, [H] | 472.2
C-H: O=C(CCl)c1[c]ccc(CO)c1 + hydrogen atom, [H] | 470.0
O-H: [O]Cc1cccc(C(=O)CCl)c1 + hydrogen atom, [H] | 439.9
C-C: O=C(CCl)c1c[c]ccc1 + [CH2]O | 416.0
C-C: O=[C]CCl + OCc1c[c]ccc1 | 407.5
C-H: O=C([CH]Cl)c1cccc(CO)c1 + hydrogen atom, [H] | 377.0
C-H: O=C(CCl)c1cccc([CH]O)c1 + hydrogen atom, [H] | 349.2
C-O: [CH2]c1cccc(C(=O)CCl)c1 + hydroxyl radical, [OH] | 341.3
C-C: O=[C]c1cccc(CO)c1 + [CH2]Cl | 332.5
C-Cl: [CH2]C(=O)c1cccc(CO)c1 + chlorine atom, [Cl] | 316.0

### O=C(CCl)c1cccc(Cl)c1

C-H: O=C(CCl)c1cc[c]c(Cl)c1 + hydrogen atom, [H] | 479.8
C-H: O=C(CCl)c1[c]c(Cl)ccc1 + hydrogen atom, [H] | 476.2
C-H: O=C(CCl)c1c[c]cc(Cl)c1 + hydrogen atom, [H] | 473.3
C-H: O=C(CCl)c1[c]ccc(Cl)c1 + hydrogen atom, [H] | 472.3
C-C: O=[C]CCl + Clc1c[c]ccc1 | 405.1
C-Cl: O=C(CCl)c1c[c]ccc1 + chlorine atom, [Cl] | 403.5
C-H: O=C([CH]Cl)c1cccc(Cl)c1 + hydrogen atom, [H] | 376.6
C-C: O=[C]c1cccc(Cl)c1 + [CH2]Cl | 332.9
C-Cl: [CH2]C(=O)c1cccc(Cl)c1 + chlorine atom, [Cl] | 315.0

### O=C(CCl)c1cccc(S)c1

C-H: O=C(CCl)c1cc[c]c(S)c1 + hydrogen atom, [H] | 473.8
C-H: O=C(CCl)c1c[c]cc(S)c1 + hydrogen atom, [H] | 473.4
C-H: O=C(CCl)c1[c]c(S)ccc1 + hydrogen atom, [H] | 472.7
C-H: O=C(CCl)c1[c]ccc(S)c1 + hydrogen atom, [H] | 472.2
C-C: O=[C]CCl + Sc1c[c]ccc1 | 406.7
C-H: O=C([CH]Cl)c1cccc(S)c1 + hydrogen atom, [H] | 377.9
C-S: O=C(CCl)c1c[c]ccc1 + sulfanyl radical, [SH] | 367.3
S-H: O=C(CCl)c1cccc([S])c1 + hydrogen atom, [H] | 339.4
C-C: O=[C]c1cccc(S)c1 + [CH2]Cl | 332.7
C-Cl: [CH2]C(=O)c1cccc(S)c1 + chlorine atom, [Cl] | 315.3